Calculated heats of reaction (gas phase, 298.15 K, ±0.4 to 1 kcal/mol)

| reaction | reaction enthalpy (kcal/mol) | Gibbs energy of reaction (kcal/mol) |
| --- | --- | --- |
| CS(=O)(=O)c1cccc2ccc(N)cc12 + ClCl (chlorine) → Nc1ccc2cccc(S(=O)(=O)CCl)c2c1 + Cl (hydrogen chloride) | -22.9 | -22.1 |
| CS(=O)(=O)c1cccc2ccc(N)cc12 + O[N+](=O)[O-] (nitric acid) → CS(=O)(=O)c1cccc2ccc(N)c([N+](=O)[O-])c12 + O (water) | -20.8 | -18.6 |
| CS(=O)(=O)c1cccc2ccc(N)cc12 + ClCl (chlorine) → CS(=O)(=O)c1c(Cl)ccc2ccc(N)cc12 + Cl (hydrogen chloride) | -20.9 | -20.2 |
| CS(=O)(=O)c1cccc2ccc(N)cc12 + O[N+](=O)[O-] (nitric acid) → CS(=O)(=O)c1cccc2cc([N+](=O)[O-])c(N)cc12 + O (water) | -29.3 | -27.6 |
| CS(=O)(=O)c1cccc2ccc(N)cc12 + ClCl (chlorine) → CS(=O)(=O)c1ccc(Cl)c2ccc(N)cc12 + Cl (hydrogen chloride) | -29.0 | -28.5 |
| C=COC(C=CC(=C)C)C1CO1 + BrBr (bromine) → C=COC(C1CO1)C(Br)C(Br)C(=C)C | -23.0 | -11.6 |
| C=COC(C=CC(=C)C)C1CO1 + C (methane) → C=CC=CC(OC=C)C1CO1 + CC (ethane) | 6.7 | 5.5 |
| C=COC(C=CC(=C)C)C1CO1 + Br (hydrogen bromide) → C=C(C)C=CC(OCCBr)C1CO1 | -13.7 | -2.8 |
| C=COC(C=CC(=C)C)C1CO1 + C=CC=C (1,3-butadiene) → C=COC(C1CO1)C1CC=CCC1C(=C)C | -33.0 | -17.5 |
| C=COC(C=CC(=C)C)C1CO1 + Br (hydrogen bromide) → C=COC(C(Br)CC(=C)C)C1CO1 | -11.9 | -0.6 |
| C=COC(C=CC(=C)C)C1CO1 + [H][H] (hydrogen) → C=COC(C=CC(C)C)C1CO1 | -24.0 | -15.3 |
| C=COC(C=CC(=C)C)C1CO1 + BrBr (bromine) → C=C(C)C=CC(OC(Br)CBr)C1CO1 | -28.0 | -16.2 |
| C=COC(C=CC(=C)C)C1CO1 + C=CC=C (1,3-butadiene) → C=C(C)C=CC(OC1CC=CCC1)C1CO1 | -38.5 | -23.6 |
| N=C(CS)c1cccs1 + C (methane) → CC(=N)c1cccs1 + CS (methanethiol) | 1.3 | -0.8 |
| N=C(CS)c1cccs1 + ClCl (chlorine) → N=C(c1cccs1)C(S)Cl + Cl (hydrogen chloride) | -26.0 | -25.0 |
| N=C(CS)c1cccs1 + [H][H] (hydrogen) → NC(CS)c1cccs1 | -20.7 | -11.6 |
| N=C(CS)c1cccs1 + O[N+](=O)[O-] (nitric acid) → N=C(CS)c1sccc1[N+](=O)[O-] + O (water) | -25.4 | -23.8 |
| N=C(CS)c1cccs1 + O[N+](=O)[O-] (nitric acid) → N=C(CS)c1cc([N+](=O)[O-])cs1 + O (water) | -30.6 | -29.2 |
| N=C(CS)c1cccs1 + ClCl (chlorine) → N=C(CS)c1sccc1Cl + Cl (hydrogen chloride) | -27.8 | -26.8 |
| N=C(CS)c1cccs1 + C (methane) → CCS + N=Cc1cccs1 | 5.4 | 3.3 |
| N=C(CS)c1cccs1 + ClCl (chlorine) → N=C(CS)c1ccc(Cl)s1 + Cl (hydrogen chloride) | -25.5 | -25.0 |
| N#CC(=O)CCl + C (methane) → C#N (hydrogen cyanide) + CC(=O)CCl | -3.6 | -4.0 |
| N#CC(=O)CCl + O (water) → N#CC(=O)CO + Cl (hydrogen chloride) | 0.9 | 1.7 |
| N#CC(=O)CCl + C#N (hydrogen cyanide) → N#CC(O)(C#N)CCl | -10.2 | 1.5 |
| N#CC(=O)CCl + CO (methanol) → COC(O)(C#N)CCl | -15.5 | -2.0 |
| N#CC(=O)CCl + [H][H] (hydrogen) → N#CC(O)CCl | -23.4 | -14.1 |
| N#CC(=O)CCl + ClCl (chlorine) → N#CC(=O)C(Cl)Cl + Cl (hydrogen chloride) | -24.0 | -23.3 |
| N#CC(=O)CCl + C (methane) → CCCl (chloroethane) + N#CC=O | 5.3 | 3.7 |
| N#CC(=O)CCl + NO (hydroxylamine) → N#CC(CCl)=NO + O (water) | -16.2 | -14.5 |
| CC(=O)C(NC(=O)c1ccccc1)C(F)(F)F + C (methane) → CC (ethane) + O=CC(NC(=O)c1ccccc1)C(F)(F)F | 10.7 | 9.8 |
| CC(=O)C(NC(=O)c1ccccc1)C(F)(F)F + O (water) → CC(O)(O)C(NC(=O)c1ccccc1)C(F)(F)F | -5.9 | 6.6 |
| CC(=O)C(NC(=O)c1ccccc1)C(F)(F)F + C (methane) → CC(=O)C(C)NC(=O)c1ccccc1 + FC(F)F (fluoroform) | 2.9 | 0.7 |
| CC(=O)C(NC(=O)c1ccccc1)C(F)(F)F + CO (methanol) → COC(C)(O)C(NC(=O)c1ccccc1)C(F)(F)F | -9.7 | 4.6 |
| CC(=O)C(NC(=O)c1ccccc1)C(F)(F)F + C#N (hydrogen cyanide) → CC(O)(C#N)C(NC(=O)c1ccccc1)C(F)(F)F | -9.5 | 2.9 |
| CC(=O)C(NC(=O)c1ccccc1)C(F)(F)F + NO (hydroxylamine) → CC(=NO)C(NC(=O)c1ccccc1)C(F)(F)F + O (water) | -11.0 | -9.6 |
| CC(=O)C(NC(=O)c1ccccc1)C(F)(F)F + [H][H] (hydrogen) → CC(O)C(NC(=O)c1ccccc1)C(F)(F)F | -17.2 | -8.1 |
| CC(=O)C(NC(=O)c1ccccc1)C(F)(F)F + O[N+](=O)[O-] (nitric acid) → CC(=O)C(NC(=O)c1ccc([N+](=O)[O-])cc1)C(F)(F)F + O (water) | -29.1 | -27.5 |
| C=CCC(CCl)=NO + Br (hydrogen bromide) → CC(Br)CC(CCl)=NO | -18.6 | -7.4 |
| C=CCC(CCl)=NO + [H][H] (hydrogen) → CCCC(CCl)=NO | -30.3 | -21.7 |
| C=CCC(CCl)=NO + Cl (hydrogen chloride) → CC(Cl)CC(CCl)=NO | -18.3 | -7.2 |
| C=CCC(CCl)=NO + C (methane) → C=CCC(C)=NO + CCl (chloromethane) | 2.3 | 0.4 |
| C=CCC(CCl)=NO + Cl (hydrogen chloride) → ON=C(CCl)CCCCl | -14.8 | -3.9 |
| C=CCC(CCl)=NO + O (water) → C=CCC(CO)=NO + Cl (hydrogen chloride) | 4.8 | 5.2 |
| C=CCC(CCl)=NO + [H][H] (hydrogen) → C=CCC(CCl)NO | -14.4 | -5.7 |
| C=CCC(CCl)=NO + O (water) → CC(O)CC(CCl)=NO | -12.9 | -1.1 |
| Fc1ccccn1 (2-fluoropyridine) + O[N+](=O)[O-] (nitric acid) → O=[N+]([O-])c1ccnc(F)c1 + O (water) | -26.6 | -25.3 |
| Fc1ccccn1 (2-fluoropyridine) + O[N+](=O)[O-] (nitric acid) → O=[N+]([O-])c1cccc(F)n1 + O (water) | -26.9 | -25.7 |
| Fc1ccccn1 (2-fluoropyridine) + ClCl (chlorine) → Fc1ccc(Cl)cn1 + Cl (hydrogen chloride) | -27.4 | -27.0 |
| Fc1ccccn1 (2-fluoropyridine) + ClCl (chlorine) → Fc1cc(Cl)ccn1 + Cl (hydrogen chloride) | -28.5 | -28.0 |
| C=CC(O)C(=O)OCO + BrBr (bromine) → O=C(OCO)C(O)C(Br)CBr | -27.5 | -16.3 |
| C=CC(O)C(=O)OCO + Cl (hydrogen chloride) → O=C(OCO)C(O)CCCl | -15.5 | -5.1 |
| C=CC(O)C(=O)OCO + Cl (hydrogen chloride) → CC(Cl)C(O)C(=O)OCO | -18.3 | -7.3 |
| C=CC(O)C(=O)OCO → C=CC(O)C(=O)OC=O + [H][H] (hydrogen) | 15.7 | 6.1 |
| C=CC(O)C(=O)OCO + [H][H] (hydrogen) → CCC(O)C(=O)OCO | -32.1 | -23.4 |
| C=CC(O)C(=O)OCO + O (water) → CC(O)C(O)C(=O)OCO | -15.2 | -3.7 |
| C=CC(O)C(=O)OCO + C=CC=C (1,3-butadiene) → O=C(OCO)C(O)C1CC=CCC1 | -41.2 | -26.2 |
| C=CC(O)C(=O)OCO + Br (hydrogen bromide) → CC(Br)C(O)C(=O)OCO | -20.2 | -9.1 |
| CC(=O)N(C)Cc1ccncc1 + ClCl (chlorine) → CC(=O)N(C)Cc1ccncc1Cl + Cl (hydrogen chloride) | -28.9 | -27.9 |
| CC(=O)N(C)Cc1ccncc1 + ClCl (chlorine) → CC(=O)N(C)C(Cl)c1ccncc1 + Cl (hydrogen chloride) | -29.8 | -28.6 |
| CC(=O)N(C)Cc1ccncc1 + ClCl (chlorine) → CC(=O)N(C)Cc1ccnc(Cl)c1 + Cl (hydrogen chloride) | -31.1 | -30.3 |
| CC(=O)N(C)Cc1ccncc1 + O (water) → CC(=O)O (acetic acid) + CNCc1ccncc1 | 5.5 | 3.9 |
| CC(=O)N(C)Cc1ccncc1 + O[N+](=O)[O-] (nitric acid) → CC(=O)N(C)Cc1ccnc([N+](=O)[O-])c1 + O (water) | -29.2 | -27.4 |
| CC(=O)N(C)Cc1ccncc1 + ClCl (chlorine) → CC(=O)N(CCl)Cc1ccncc1 + Cl (hydrogen chloride) | -30.9 | -29.7 |
| CC(=O)N(C)Cc1ccncc1 + C (methane) → CC(=O)N(C)C + Cc1ccncc1 | 4.1 | 0.7 |
| CC(=O)N(C)Cc1ccncc1 + O[N+](=O)[O-] (nitric acid) → CC(=O)N(C)Cc1ccncc1[N+](=O)[O-] + O (water) | -26.4 | -24.1 |
| FCC=Cc1cccc(CF)c1 + Cl (hydrogen chloride) → FCCC(Cl)c1cccc(CF)c1 | -13.5 | -2.3 |
| FCC=Cc1cccc(CF)c1 + O[N+](=O)[O-] (nitric acid) → O=[N+]([O-])c1c(C=CCF)cccc1CF + O (water) | -25.3 | -23.4 |
| FCC=Cc1cccc(CF)c1 + [H][H] (hydrogen) → FCCCc1cccc(CF)c1 | -28.3 | -19.1 |
| FCC=Cc1cccc(CF)c1 + Br (hydrogen bromide) → FCc1cccc(CC(Br)CF)c1 | -15.9 | -4.1 |
| FCC=Cc1cccc(CF)c1 + ClCl (chlorine) → FCC=Cc1cc(Cl)cc(CF)c1 + Cl (hydrogen chloride) | -29.2 | -28.7 |
| FCC=Cc1cccc(CF)c1 + O (water) → OC(CCF)c1cccc(CF)c1 | -9.5 | 2.1 |
| FCC=Cc1cccc(CF)c1 + Cl (hydrogen chloride) → FCc1cccc(CC(Cl)CF)c1 | -13.7 | -2.1 |
| FCC=Cc1cccc(CF)c1 + BrBr (bromine) → FCc1cccc(C(Br)C(Br)CF)c1 | -25.5 | -13.2 |
| CN1C(OCC2CCC2)CCC1[Si](C)(C)CC(N)=O + C (methane) → CC[Si](C)(C)C1CCC(OCC2CCC2)N1C + NC=O (formamide) | 14.9 | 10.8 |
| CN1C(OCC2CCC2)CCC1[Si](C)(C)CC(N)=O + [H][H] (hydrogen) → CCCCCOC1CCC([Si](C)(C)CC(N)=O)N1C | -32.1 | -25.5 |
| CN1C(OCC2CCC2)CCC1[Si](C)(C)CC(N)=O + O (water) → CN1C(OCC2CCC2)CCC1[Si](C)(C)CC(=O)O + N (ammonia) | 4.4 | 3.4 |
| CN1C(OCC2CCC2)CCC1[Si](C)(C)CC(N)=O + ClCl (chlorine) → C[Si](C)(CC(N)=O)C1CCC(OCC2CCC2)N1CCl + Cl (hydrogen chloride) | -31.8 | -31.9 |
| CN1C(OCC2CCC2)CCC1[Si](C)(C)CC(N)=O + [H][H] (hydrogen) → CCC(C)COC1CCC([Si](C)(C)CC(N)=O)N1C | -32.5 | -25.4 |
| CN1C(OCC2CCC2)CCC1[Si](C)(C)CC(N)=O + C (methane) → CC1CCC1 (methylcyclobutane) + COC1CCC([Si](C)(C)CC(N)=O)N1C | 8.0 | 4.6 |
| CN1C(OCC2CCC2)CCC1[Si](C)(C)CC(N)=O + ClCl (chlorine) → CN1C(OCC2CCC2)CCC1[Si](C)(C)C(Cl)C(N)=O + Cl (hydrogen chloride) | -24.3 | -24.5 |
| CC(C)C1CCC(C2CC2)C1 + ClCl (chlorine) → CC(C)C1CC(C2CC2)CC1Cl + Cl (hydrogen chloride) | -32.5 | -31.3 |
| CC(C)C1CCC(C2CC2)C1 + ClCl (chlorine) → CC(C)C1CCC(Cl)(C2CC2)C1 + Cl (hydrogen chloride) | -33.6 | -32.3 |
| CC(C)C1CCC(C2CC2)C1 + [H][H] (hydrogen) → CCCC1CCC(C(C)C)C1 | -35.8 | -28.2 |
| CC(C)C1CCC(C2CC2)C1 + C (methane) → CC (ethane) + CCC1CCC(C2CC2)C1 | 4.4 | 3.2 |
| CC(C)C1CCC(C2CC2)C1 + [H][H] (hydrogen) → CC(C)C1CCC(C(C)C)C1 | -37.4 | -28.4 |